## Calculated conformers (isolated molecules, atoms numbered as in the SMILES, hydrogens last, from a machine-learned potential, ±0.4 kJ/mol)

### C=Cc1ncc(NC(=O)c2ccoc2)nn1

conformer	shape	ΔE (kJ/mol)
1	C1-C2-C3-N4 0°; C5-C6-N7-C8 0°; C6-N7-C8-O9 0°; N7-C8-C10-C11 0°	0.00
2	C1-C2-C3-N4 0°; C5-C6-N7-C8 0°; C6-N7-C8-O9 0°; N7-C8-C10-C11 180°	1.86
3	C1-C2-C3-N4 -180°; C5-C6-N7-C8 0°; C6-N7-C8-O9 0°; N7-C8-C10-C11 0°	3.12
4	C1-C2-C3-N4 -180°; C5-C6-N7-C8 -1°; C6-N7-C8-O9 0°; N7-C8-C10-C11 -180°	4.99
5	C1-C2-C3-N4 1°; C5-C6-N7-C8 -29°; C6-N7-C8-O9 162°; N7-C8-C10-C11 -33°	25.72

### C=Cc1ncc(NO)c2ccccc12

conformer	shape	ΔE (kJ/mol)
1	C1-C2-C3-N4 -2°; C5-C6-N7-O8 -14°; C6-N7-O8-H20 121°	0.00
2	C1-C2-C3-N4 11°; C5-C6-N7-O8 109°; C6-N7-O8-H20 131°	3.18
3	C1-C2-C3-N4 140°; C5-C6-N7-O8 -16°; C6-N7-O8-H20 121°	5.90
4	C1-C2-C3-N4 9°; C5-C6-N7-O8 120°; C6-N7-O8-H20 -117°	6.85
5	C1-C2-C3-N4 8°; C5-C6-N7-O8 16°; C6-N7-O8-H20 52°	10.32

### C=Cc1ncc(O)s1

conformer	shape	ΔE (kJ/mol)
1	C1-C2-C3-N4 -179°; C5-C6-O7-H13 1°	0.00
2	C1-C2-C3-N4 -180°; C5-C6-O7-H13 179°	2.37
3	C1-C2-C3-N4 1°; C5-C6-O7-H13 1°	3.72